Relaxed molecules: calculated positions (nm); atoms in the order of the SMILES, hydrogens last

O=C(COc1ccccc1)SCB(O)O:

Bonds of each atom but hydrogen, with their lengths:
O1: C2 0.1205
C2: O1 0.1205, C3 0.1521, S11 0.1774
C3: C2 0.1521, O4 0.1404, H16 0.1088, H17 0.1091
O4: C3 0.1404, C5 0.1372
C5: O4 0.1372, C6 0.1391, C10 0.1393
C6: C5 0.1391, C7 0.1395, H18 0.1079
C7: C6 0.1395, C8 0.1386, H19 0.1081
C8: C7 0.1386, C9 0.1394, H20 0.1079
C9: C8 0.1394, C10 0.1385, H21 0.1081
C10: C5 0.1393, C9 0.1385, H22 0.1080
S11: C2 0.1774, C12 0.1803
C12: S11 0.1803, B13 0.1590, H23 0.1090, H24 0.1096
B13: C12 0.1590, O14 0.1360, O15 0.1353
O14: B13 0.1360, H25 0.0956
O15: B13 0.1353, H26 0.0961

Double bond: O1=C2
Aromatic bonds: C5:C6, C5:C10, C6:C7, C7:C8, C8:C9, C9:C10

26
O=C(COc1ccccc1)SCB(O)O
O -0.2204 0.1358 -0.0889
C -0.1070 0.0957 -0.0953
C 0.0114 0.1912 -0.0942
O 0.1342 0.1292 -0.0662
C 0.1621 0.1011 0.0652
C 0.0726 0.1196 0.1700
C 0.1127 0.0875 0.2997
C 0.2394 0.0371 0.3248
C 0.3276 0.0184 0.2185
C 0.2895 0.0501 0.0892
S -0.0608 -0.0746 -0.1134
C -0.2245 -0.1497 -0.1216
B -0.2492 -0.2328 -0.2549
O -0.3543 -0.3185 -0.2656
O -0.1705 -0.2212 -0.3643
H 0.0200 0.2321 -0.1947
H -0.0109 0.2728 -0.0253
H -0.0272 0.1571 0.1534
H 0.0430 0.1019 0.3810
H 0.2693 0.0125 0.4255
H 0.4266 -0.0210 0.2365
H 0.3564 0.0364 0.0055
H -0.2386 -0.2101 -0.0320
H -0.2959 -0.0667 -0.1163
H -0.4079 -0.3232 -0.1866
H -0.0974 -0.1605 -0.3499

O=C(O)[C@H](CO)Cc1ccc(F)cc1:

Bonds of each atom but hydrogen, with their lengths:
O1: C2 0.1209
C2: O1 0.1209, O3 0.1345, C4 0.1506
O3: C2 0.1345, H15 0.0966
C4: C2 0.1506, C5 0.1526, C7 0.1544, H16 0.1092
C5: C4 0.1526, O6 0.1413, H17 0.1088, H18 0.1093
O6: C5 0.1413, H19 0.0963
C7: C4 0.1544, C8 0.1502, H20 0.1090, H21 0.1090
C8: C7 0.1502, C9 0.1395, C14 0.1396
C9: C8 0.1395, C10 0.1390, H22 0.1082
C10: C9 0.1390, C11 0.1382, H23 0.1080
C11: C10 0.1382, F12 0.1344, C13 0.1383
F12: C11 0.1344
C13: C11 0.1383, C14 0.1391, H24 0.1079
C14: C8 0.1396, C13 0.1391, H25 0.1082

Double bond: O1=C2
Aromatic bonds: C8:C9, C8:C14, C9:C10, C10:C11, C11:C13, C13:C14

C4 [C@H]: H16, C5, C7 anticlockwise seen from C2

25
O=C(O)[C@H](CO)Cc1ccc(F)cc1
O 0.3032 0.1257 0.1888
C 0.2238 0.0346 0.1922
O 0.2036 -0.0387 0.3031
C 0.1354 -0.0083 0.0781
C 0.1944 0.0387 -0.0546
O 0.1930 0.1794 -0.0679
C -0.0069 0.0464 0.1025
C -0.1039 -0.0019 -0.0015
C -0.1685 -0.1246 0.0138
C -0.2553 -0.1729 -0.0834
C -0.2765 -0.0963 -0.1964
F -0.3602 -0.1422 -0.2910
C -0.2148 0.0260 -0.2154
C -0.1283 0.0726 -0.1170
H 0.2614 -0.0020 0.3713
H 0.1310 -0.1174 0.0785
H 0.1343 -0.0009 -0.1362
H 0.2958 -0.0006 -0.0651
H 0.2501 0.2133 0.0019
H -0.0024 0.1553 0.1017
H -0.0399 0.0147 0.2014
H -0.1511 -0.1831 0.1032
H -0.3061 -0.2676 -0.0723
H -0.2344 0.0825 -0.3052
H -0.0779 0.1674 -0.1303

C=C(C)C/C(C#N)=N/C:

Bonds of each atom but hydrogen, with their lengths:
C1: C2 0.1334, H10 0.1082, H11 0.1082
C2: C1 0.1334, C3 0.1499, C4 0.1509
C3: C2 0.1499, H12 0.1087, H13 0.1091, H14 0.1092
C4: C2 0.1509, C5 0.1506, H15 0.1090, H16 0.1090
C5: C4 0.1506, C6 0.1460, N8 0.1270
C6: C5 0.1460, N7 0.1158
N7: C6 0.1158
N8: C5 0.1270, C9 0.1450
C9: N8 0.1450, H17 0.1092, H18 0.1089, H19 0.1088

Double bonds: C1=C2, C5=N8
Triple bond: C6#N7

C5=N8 Z: C6 and C9 on the same side

19
C=C(C)C/C(C#N)=N/C
C -0.2476 -0.0993 -0.0453
C -0.1213 -0.1058 -0.0030
C -0.0225 -0.2048 -0.0568
C -0.0695 -0.0109 0.1022
C 0.0348 0.0823 0.0464
C -0.0133 0.1774 -0.0534
N -0.0527 0.2531 -0.1316
N 0.1561 0.0764 0.0836
C 0.2540 0.1669 0.0267
H -0.2847 -0.1670 -0.1211
H -0.3167 -0.0264 -0.0052
H -0.0683 -0.2693 -0.1313
H 0.0627 -0.1542 -0.1025
H 0.0174 -0.2669 0.0237
H -0.1520 0.0479 0.1425
H -0.0218 -0.0657 0.1835
H 0.2137 0.2361 -0.0475
H 0.3329 0.1071 -0.0186
H 0.2990 0.2233 0.1082

C[Si](C)(C)CN(C=O)Cc1ccc(Cl)cc1:

Bonds of each atom but hydrogen, with their lengths:
C1: Si2 0.1869, H17 0.1092, H18 0.1092, H19 0.1090
Si2: C1 0.1869, C3 0.1867, C4 0.1862, C5 0.1907
C3: Si2 0.1867, H20 0.1091, H21 0.1090, H22 0.1091
C4: Si2 0.1862, H23 0.1090, H24 0.1089, H25 0.1092
C5: Si2 0.1907, N6 0.1462, H26 0.1092, H27 0.1093
N6: C5 0.1462, C7 0.1350, C9 0.1446
C7: N6 0.1350, O8 0.1218, H28 0.1101
O8: C7 0.1218
C9: N6 0.1446, C10 0.1508, H29 0.1091, H30 0.1094
C10: C9 0.1508, C11 0.1394, C16 0.1391
C11: C10 0.1394, C12 0.1387, H31 0.1082
C12: C11 0.1387, C13 0.1391, H32 0.1080
C13: C12 0.1391, Cl14 0.1730, C15 0.1386
Cl14: C13 0.1730
C15: C13 0.1386, C16 0.1392, H33 0.1079
C16: C10 0.1391, C15 0.1392, H34 0.1082

Double bond: C7=O8
Aromatic bonds: C10:C11, C10:C16, C11:C12, C12:C13, C13:C15, C15:C16

34
C[Si](C)(C)CN(C=O)Cc1ccc(Cl)cc1
C 0.1402 -0.0809 -0.1442
Si 0.1732 -0.0496 0.0371
C 0.3243 -0.1455 0.0902
C 0.1980 0.1326 0.0667
C 0.0282 -0.1174 0.1408
N -0.0729 -0.0209 0.1838
C -0.0468 0.0557 0.2919
O 0.0582 0.0541 0.3536
C -0.2027 -0.0203 0.1200
C -0.1972 0.0210 -0.0249
C -0.1566 0.1498 -0.0594
C -0.1496 0.1893 -0.1922
C -0.1842 0.0983 -0.2916
Cl -0.1750 0.1466 -0.4575
C -0.2255 -0.0302 -0.2599
C -0.2316 -0.0680 -0.1261
H 0.1219 -0.1868 -0.1635
H 0.2261 -0.0507 -0.2045
H 0.0536 -0.0250 -0.1797
H 0.3470 -0.1259 0.1951
H 0.3096 -0.2529 0.0785
H 0.4114 -0.1172 0.0309
H 0.1112 0.1902 0.0346
H 0.2155 0.1529 0.1722
H 0.2839 0.1679 0.0093
H 0.0703 -0.1626 0.2309
H -0.0232 -0.1963 0.0854
H -0.1310 0.1211 0.3193
H -0.2662 0.0486 0.1759
H -0.2475 -0.1198 0.1275
H -0.1295 0.2200 0.0184
H -0.1178 0.2889 -0.2193
H -0.2516 -0.0993 -0.3386
H -0.2634 -0.1683 -0.1008